# Enthalpies of isomers, calculated (isolated molecules, 298.15 K, from a machine-learned potential, ±0.014 eV)

## C10H16N4O7S2

isomer: relative enthalpy (eV)
COC(=O)[C@@H]1O[C@@]2(/C=N\OC(N)=O)NCSC[C@@H]2[C@@H]1S(N)(=O)=O: 0.517
COC(=O)[C@@H]1O[C@@]2(/C=N\OC(N)=O)NCSC[C@H]2[C@H]1S(N)(=O)=O: 0.234
COC(=O)[C@@H]1O[C@@]2(/C=N/OC(N)=O)NCSC[C@H]2[C@H]1S(N)(=O)=O: 0.094
COC(=O)[C@@H]1O[C@]2(/C=N/OC(N)=O)NCSC[C@@H]2[C@H]1S(N)(=O)=O: 0.000

## C4H8N4O2

N#C[C@@](N)(CCN)[N+](=O)[O-]: 1.642
CN(C)c1nnc(NO)o1: 1.307
CCOCOc1nnn[nH]1: 0.599
CO[C@@H](O)Cn1cnnn1: 0.356
OCCc1nnn(CO)n1: 0.000

## C11H18O2

CC(C)(C)[C@@H]1CCC=C[C@@H]1C(=O)O: 0.069
CC(C)(C)[C@@H]1CCC=C[C@H]1C(=O)O: 0.000